Computed tautomeric equilibria (gas phase, 298.15 K, from a machine-learned potential, ±2 kJ/mol)

tautomer A: tautomer B, ΔH (A to B) (kJ/mol), ΔG (A to B) (kJ/mol)
- C#CC1=CC=CNC1=CCO: C#Cc1cccnc1CCO, -83.6, -82.5
- C=C(O)OC1=NC(=CC)C=C1: C=Cc1ccc(OC(C)=O)[nH]1, -93.6, -97.4
- CC=C1C=CC(OC(C)=O)=N1: C=Cc1ccc(OC(C)=O)[nH]1, -15.6, -15.5
- C=Cc1ccc(OC(=C)O)[nH]1: C=Cc1ccc(OC(C)=O)[nH]1, -114.0, -116.1